Calculated positions (Å), relaxed molecules. Atoms in no particular order

atom x y z
C1 -0.222 -1.980 -1.133
C2 -1.304 -1.721 -0.194
C3 0.377 2.330 0.296
N4 -2.137 -1.497 0.577
H5 0.696 1.257 2.118
C6 0.337 1.062 1.104
S7 1.543 -0.126 0.438
H8 0.393 -2.800 -0.769
O9 -0.582 2.789 -0.267
S10 0.822 -0.514 -1.420
H11 -0.663 0.639 1.133
H12 -0.630 -2.247 -2.107
H13 1.370 2.809 0.226

SMILES: N#CCSSCC=O


atom x y z
H1 0.144 2.910 0.679
Si2 0.734 1.961 1.636
H3 0.158 -0.277 2.448
H4 -1.949 -0.220 -2.623
Cl5 -0.146 -2.068 -3.802
H6 -1.288 0.628 2.010
H7 1.570 -2.405 -1.567
C8 -0.259 -0.251 0.336
C9 -1.223 0.081 -0.617
C10 -1.198 -0.474 -1.891
C11 -0.271 0.388 1.697
C12 0.791 -1.708 -1.295
H13 2.127 1.661 1.269
H14 1.511 -1.413 0.696
H15 -2.012 0.776 -0.360
C16 0.750 -1.146 -0.026
Br17 0.749 2.926 3.629
C18 -0.187 -1.367 -2.219

SMILES: Clc1ccc(C[SiH2]Br)cc1


atom x y z
H1 -2.119 -0.912 1.284
H2 0.549 3.269 -1.021
H3 -1.834 -0.780 -0.510
C4 0.028 -1.051 0.684
F5 0.399 3.143 0.991
C6 -0.080 1.321 -0.386
Si7 1.028 -1.764 -0.701
H8 0.264 -1.443 1.666
C9 -0.424 0.406 0.715
H10 0.436 -1.374 -1.998
C11 0.297 2.583 -0.229
H12 1.019 -3.238 -0.607
H13 -0.138 0.962 -1.405
C14 -1.426 -0.688 0.487
H15 -0.428 0.861 1.693
H16 2.428 -1.296 -0.661

SMILES: F/C=C\[C@H]1C[C@H]1[SiH3]


atom x y z
O1 2.101 -2.575 4.646
H2 1.495 0.527 -0.022
C3 1.118 -1.592 -0.075
C4 -3.490 3.864 -1.939
H5 -4.263 4.128 -2.650
H6 1.461 -3.656 2.621
C7 -0.628 0.361 -1.672
H8 -3.926 3.579 -0.985
C9 1.748 -1.538 2.619
H10 -0.698 0.474 -0.591
O11 -2.800 2.753 -2.522
O12 2.327 -0.421 4.549
H13 0.910 -3.714 0.195
H14 2.018 0.571 2.402
C15 0.064 -0.791 -2.221
C16 1.447 -2.755 2.027
O17 -1.447 2.762 -0.726
C18 1.760 -0.350 1.905
C19 1.450 -0.386 0.553
H20 -0.065 -0.948 -3.283
C21 1.143 -2.774 0.676
N22 2.085 -1.509 4.048
C23 0.788 -1.670 -1.504
N24 -1.174 1.213 -2.458
H25 1.172 -2.541 -2.023
C26 -1.792 2.295 -1.785
H27 -2.804 4.693 -1.786

SMILES: COC(=O)/N=C/C=C\c1ccc([N+](=O)[O-])cc1


atom x y z
H1 0.337 -1.796 -1.083
O2 -1.833 -1.267 2.468
O3 0.316 0.162 -2.603
H4 -0.631 2.298 -1.654
C5 -0.985 -1.062 1.706
H6 0.041 1.812 -0.079
C7 1.238 -0.395 1.265
H8 -1.624 1.411 -0.462
H9 3.298 0.332 1.878
H10 -1.350 -1.375 -0.791
C11 -0.319 -1.036 -0.660
C12 2.333 -0.002 1.587
C13 -0.628 1.527 -0.892
C14 -0.034 -0.838 0.812
C15 -0.157 0.231 -1.493

SMILES: C#CC(=C=O)CC(C)=O


atom x y z
H1 -0.788 1.666 0.247
C2 0.097 1.207 -0.206
H3 -0.444 -2.714 1.797
C4 0.842 0.385 0.847
H5 1.188 1.071 1.622
Br6 1.068 -0.351 -2.415
H7 1.062 -2.356 0.786
C8 0.210 -1.984 1.341
C9 -0.392 0.380 -1.374
H10 -0.885 -0.338 2.016
H11 0.726 2.011 -0.584
H12 1.726 -0.067 0.397
N13 -1.109 1.282 -2.328
O14 -2.247 0.935 -2.514
C15 -0.018 -0.677 1.458
H16 -1.036 -0.450 -1.094

SMILES: C=CCC[C@H](Br)N=O


atom x y z
H1 0.574 2.794 1.313
O2 0.274 3.174 -0.966
H3 -0.581 -0.092 1.398
H4 0.929 -2.579 0.416
H5 0.769 -2.087 2.102
H6 1.647 -1.065 0.963
H7 0.094 3.151 -1.904
B8 0.111 1.953 -0.358
C9 -0.291 0.701 -1.160
H10 -1.368 -1.598 0.945
O11 0.342 1.921 0.992
H12 -1.038 -2.324 -1.087
C13 0.788 -1.723 1.076
C14 -0.499 -0.961 0.754
H15 -0.369 0.783 -2.241
O16 -0.838 -1.518 -1.568
C17 -0.543 -0.527 -0.678

SMILES: CC/C(O)=C\B(O)O


atom x y z
H1 -2.422 0.643 0.428
H2 0.253 -4.210 -1.205
H3 1.307 2.819 1.670
H4 1.043 1.278 -0.948
C5 0.700 2.044 -0.252
H6 -2.635 -1.699 0.006
H7 0.660 0.552 1.803
H8 0.812 3.009 -0.750
H9 0.216 -0.679 -0.558
C10 0.130 -3.156 -0.983
O11 1.582 0.764 1.627
C12 1.602 2.023 0.978
H13 -1.281 2.704 0.463
C14 -0.827 -0.628 -0.284
H15 0.797 -2.866 -0.169
C16 -1.384 0.653 0.113
H17 0.361 -2.562 -1.868
O18 -1.225 -2.987 -0.605
C19 -1.591 -1.732 -0.279
C20 -0.736 1.832 0.121
H21 2.638 2.195 0.690

SMILES: CO/C=C/C=C\CCO